## Conformers of C=C[C@H](OC/C=C/c1ccccc1)c1cccs1 (calculated, gas phase, atoms numbered as in the SMILES, hydrogens last, ±0.1 kcal/mol)

{"conformer": "1", "shape": "C1-C2-C3-O4 -125°; C2-C3-O4-C5 176°; C3-O4-C5-C6 -64°; O4-C5-C6-C7 121°; C6-C7-C8-C9 -178°", "energy_above_the_lowest_kcal_per_mol": 0.00}
{"conformer": "2", "shape": "C1-C2-C3-O4 2°; C2-C3-O4-C5 174°; C3-O4-C5-C6 -174°; O4-C5-C6-C7 -122°; C6-C7-C8-C9 -172°", "energy_above_the_lowest_kcal_per_mol": 0.74}
{"conformer": "3", "shape": "C1-C2-C3-O4 -124°; C2-C3-O4-C5 168°; C3-O4-C5-C6 -79°; O4-C5-C6-C7 -10°; C6-C7-C8-C9 -13°", "energy_above_the_lowest_kcal_per_mol": 0.83}
{"conformer": "4", "shape": "C1-C2-C3-O4 -124°; C2-C3-O4-C5 172°; C3-O4-C5-C6 -176°; O4-C5-C6-C7 -122°; C6-C7-C8-C9 9°", "energy_above_the_lowest_kcal_per_mol": 1.23}
{"conformer": "5", "shape": "C1-C2-C3-O4 10°; C2-C3-O4-C5 85°; C3-O4-C5-C6 73°; O4-C5-C6-C7 -121°; C6-C7-C8-C9 -174°", "energy_above_the_lowest_kcal_per_mol": 1.41}